Geometry and vibrations of COC(=O)NC(=O)NO, C3H6N2O4 (calculated, isolated molecules, Å, at the energy minimum):

Frequencies (harmonic, cm-1): 68, 101, 139, 157, 170, 235, 280, 346, 391, 401, 439, 549, 578, 737, 760, 762, 792, 973, 1011, 1095, 1151, 1190, 1228, 1265, 1289, 1454, 1470, 1499, 1510, 1527, 1591, 1762, 1796, 3073, 3160, 3190, 3588, 3634, 3643
Zero-point energy: 293 kJ/mol
Entropy at 298.15 K (vibrations below 60 cm^-1 counted as 60): 397.8 J/(mol K)
Rotational constants (GHz): 4.485, 0.870, 0.734

15
COC(=O)NC(=O)NO C3H6N2O4
C 1.82 1.71 -1.61
H 1.18 -1.46 0.31
H -1.92 0.25 0.62
C -0.72 -1.37 1.03
H -2.60 -2.06 1.86
O 1.65 0.49 -0.87
N 0.39 -0.84 0.37
O -0.71 -2.52 1.43
O -0.46 1.15 -0.40
H 2.83 1.67 -2.00
N -1.76 -0.53 1.24
H 1.69 2.57 -0.95
O -2.92 -1.16 1.69
H 1.09 1.76 -2.42
C 0.45 0.35 -0.31